**Heats of reaction (computed, isolated molecules, 298.15 K, from a machine-learned potential, ±2 kJ/mol)**

reaction	type	ΔH (kJ/mol)	Gibbs energy of reaction (kJ/mol)
NCCC(N)CF + chlorine, ClCl ⇌ NC(Cl)CC(N)CF + hydrogen chloride, Cl	chlorination of a saturated carbon	-155	-150
NCCc1cccs1 + nitric acid, O[N+](=O)[O-] ⇌ NCCc1sccc1[N+](=O)[O-] + water, O	nitration of the aromatic ring with nitric acid	-121	-115
C#CC(O)CC=O + hydrogen, [H][H] ⇌ C#CC(O)CCO	hydrogenation of the C=O bond	-74	-37
C#CC(O)CCC#N ⇌ C#CC(=O)CCC#N + hydrogen, [H][H]	loss of hydrogen from the alcohol	70	32
C#CCC(O)CC#C ⇌ C#CC=CCC#C + water, O	loss of water	44	-3
C#CCC(O)CC#N + water, O ⇌ C#CCC(O)CC(N)=O	addition of water to the C≡N bond	-84	-36
C#CCC(O)CC(=O)O + methylamine, CN ⇌ C#CCC(O)CC(=O)NC + water, O	condensation of the acid with methylamine	-32	-30
C#CCC(O)CN + chlorine, ClCl ⇌ C#CCC(O)(Cl)CN + hydrogen chloride, Cl	chlorination of a saturated carbon	-142	-138
C#CCC(O)COC + chlorine, ClCl ⇌ C#CCC(O)C(Cl)OC + hydrogen chloride, Cl	chlorination of a saturated carbon	-139	-135
C#CCC(O)CS ⇌ C#CC=CCS + water, O	loss of water	42	-6
C#CCC(O)C[N+](=O)[O-] + hydrogen, [H][H] ⇌ C=CCC(O)C[N+](=O)[O-]	hydrogenation of the C#C bond to C=C	-167	-130
C#CCC(O)O + methane, C ⇌ ethylacetylene, C#CCC + OCO	exchange of groups with methane	33	26